Computed bonds broken and formed (gas phase, 298.15 K, bond dissociation enthalpies in kJ/mol, ±2 kJ/mol)

CC(=O)NCNC(=O)C(N)Cl + CCl -> CNCNC(C)=O + NC(Cl)C(=O)Cl
Broken: N-C in CC(=O)NCNC(=O)C(N)Cl 430, C-Cl in CCl 350
Formed: N-C in CNCNC(C)=O 344, C-Cl in NC(Cl)C(=O)Cl 350
ΔH = 780 - 694 = 86 kJ/mol